Conformers, calculated (gas phase, atoms numbered as in the SMILES, hydrogens last, ±0.4 kJ/mol):

CSc1cc2cccc(C3CC3)c2[nH]1

{"conformer": "1", "shape": "C1-S2-C3-C4 96°; C8-C9-C10-C11 40°", "energy_above_the_lowest_kj_per_mol": 0.00}
{"conformer": "2", "shape": "C1-S2-C3-C4 0°; C8-C9-C10-C11 45°", "energy_above_the_lowest_kj_per_mol": 2.05}
{"conformer": "3", "shape": "C1-S2-C3-C4 -96°; C8-C9-C10-C11 -143°", "energy_above_the_lowest_kj_per_mol": 7.11}

CSc1cc2cccc(C=O)c2[nH]1

{"conformer": "1", "shape": "C1-S2-C3-C4 -104°; C8-C9-C10-O11 180°; hydrogen bond N13-H···O11 2.25 Å", "energy_above_the_lowest_kj_per_mol": 0.00}
{"conformer": "2", "shape": "C1-S2-C3-C4 0°; C8-C9-C10-O11 -180°; hydrogen bond N13-H···O11 2.22 Å", "energy_above_the_lowest_kj_per_mol": 0.02}
{"conformer": "3", "shape": "C1-S2-C3-C4 44°; C8-C9-C10-O11 -179°; hydrogen bond N13-H···O11 2.24 Å", "energy_above_the_lowest_kj_per_mol": 3.28}
{"conformer": "4", "shape": "C1-S2-C3-C4 1°; C8-C9-C10-O11 0°", "energy_above_the_lowest_kj_per_mol": 26.69}

CSc1cc2cccc(CN)c2[nH]1

{"conformer": "1", "shape": "C1-S2-C3-C4 100°; C8-C9-C10-N11 139°; C9-C10-N11-H23 -63°; hydrogen bond N13-H···N11 2.29 Å", "energy_above_the_lowest_kj_per_mol": 0.00}
{"conformer": "2", "shape": "C1-S2-C3-C4 -96°; C8-C9-C10-N11 139°; C9-C10-N11-H23 -64°", "energy_above_the_lowest_kj_per_mol": 0.94}
{"conformer": "3", "shape": "C1-S2-C3-C4 1°; C8-C9-C10-N11 -139°; C9-C10-N11-H23 -179°; hydrogen bond N13-H···N11 2.27 Å", "energy_above_the_lowest_kj_per_mol": 1.18}
{"conformer": "4", "shape": "C1-S2-C3-C4 2°; C8-C9-C10-N11 100°; C9-C10-N11-H23 -61°", "energy_above_the_lowest_kj_per_mol": 16.43}
{"conformer": "5", "shape": "C1-S2-C3-C4 1°; C8-C9-C10-N11 68°; C9-C10-N11-H23 56°", "energy_above_the_lowest_kj_per_mol": 22.55}

CSc1cc2cccc(N)c2[nH]1

{"conformer": "1", "shape": "C1-S2-C3-C4 -90°; C8-C9-N10-H20 -7°", "energy_above_the_lowest_kj_per_mol": 0.00}
{"conformer": "2", "shape": "C1-S2-C3-C4 5°; C8-C9-N10-H20 130°", "energy_above_the_lowest_kj_per_mol": 1.73}

CSc1cc2cccc(O)c2[nH]1

{"conformer": "1", "shape": "C1-S2-C3-C4 96°; C8-C9-O10-H20 2°", "energy_above_the_lowest_kj_per_mol": 0.00}
{"conformer": "2", "shape": "C1-S2-C3-C4 1°; C8-C9-O10-H20 0°", "energy_above_the_lowest_kj_per_mol": 2.01}
{"conformer": "3", "shape": "C1-S2-C3-C4 -7°; C8-C9-O10-H20 -142°", "energy_above_the_lowest_kj_per_mol": 14.89}

CSc1cc2cccc(S(C)(=O)=O)c2[nH]1

{"conformer": "1", "shape": "C1-S2-C3-C4 -4°; C8-C9-S10-C11 -89°; hydrogen bond N15-H···O13 2.14 Å", "energy_above_the_lowest_kj_per_mol": 0.00}
{"conformer": "2", "shape": "C1-S2-C3-C4 106°; C8-C9-S10-C11 89°; hydrogen bond N15-H···O12 2.16 Å", "energy_above_the_lowest_kj_per_mol": 0.08}
{"conformer": "3", "shape": "C1-S2-C3-C4 99°; C8-C9-S10-C11 90°; hydrogen bond N15-H···O12 2.18 Å", "energy_above_the_lowest_kj_per_mol": 0.21}
{"conformer": "4", "shape": "C1-S2-C3-C4 -112°; C8-C9-S10-C11 89°; hydrogen bond N15-H···O12 2.16 Å", "energy_above_the_lowest_kj_per_mol": 1.10}